## Calculated bonds broken and formed (isolated molecules, 298.15 K, bond dissociation enthalpies in kJ/mol, from a machine-learned potential, ±2 kJ/mol)

CCNS(=O)(=O)c1cccc(C(C)(C)C)c1 + OO → CO + CC(C)(C)c1cccc(S(=O)(=O)NCO)c1: ΔH -214.3 kJ/mol
  broken: C-C in CCNS(=O)(=O)c1cccc(C(C)(C)C)c1 358.8, O-O in OO 209.5
  formed: C-O in CO 384.1, C-O in CC(C)(C)c1cccc(S(=O)(=O)NCO)c1 398.5

CC(C)c1cnc(Br)cn1 + S → Sc1cnc(Br)cn1 + CCC: ΔH 30.0 kJ/mol
  broken: C-C in CC(C)c1cnc(Br)cn1 418.3, S-H in S 380.5
  formed: C-S in Sc1cnc(Br)cn1 357.0, C-H in CCC 411.8